**Computed bonds broken and formed (isolated molecules, 298.15 K, bond dissociation enthalpies in kcal/mol, ±0.6 kcal/mol)**

CC(C)(C)C1CCCC(Br)O1 + chlorine (ClCl) → CC(C)(C)C1CC(Cl)CC(Br)O1 + hydrogen chloride (Cl): ΔH -31.1 kcal/mol
  broken: C-H in CC(C)(C)C1CCCC(Br)O1 99.7, Cl-Cl in chlorine (ClCl) 57.8
  formed: C-Cl in CC(C)(C)C1CC(Cl)CC(Br)O1 85.6, H-Cl in hydrogen chloride (Cl) 103.0